# Vibrations (computed, gas phase, harmonic)

## C[C@@H]1C[C@@H]2[C@H](C[C@@H]([Si](C)(C)C)C1)S[C@@H]2O, C12H24OSSi

Frequencies (harmonic, cm-1): 18, 29, 76, 85, 132, 144, 148, 156, 163, 173, 177, 196, 208, 221, 252, 265, 282, 294, 309, 335, 378, 410, 419, 449, 453, 512, 592, 626, 659, 676, 697, 697, 702, 724, 744, 760, 810, 813, 839, 860, 862, 871, 883, 900, 925, 960, 991, 1019, 1035, 1074, 1088, 1096, 1130, 1144, 1157, 1184, 1195, 1213, 1219, 1250, 1255, 1286, 1287, 1292, 1296, 1305, 1313, 1344, 1359, 1369, 1378, 1386, 1398, 1407, 1420, 1441, 1458, 1460, 1461, 1470, 1472, 1477, 1484, 1487, 1501, 1510, 1514, 2982, 3001, 3010, 3018, 3021, 3025, 3026, 3027, 3031, 3048, 3051, 3062, 3068, 3077, 3104, 3105, 3107, 3107, 3108, 3109, 3111, 3112, 3112, 3809
Zero-point energy: 896 kJ/mol
Entropy at 298.15 K (vibrations below 60 cm^-1 counted as 60): 572.2 J/(mol K)
Rotational constants (GHz): 0.780, 0.287, 0.239

## C[C@@H]1C[C@@H]2[C@H](O)S[C@H]2C[C@H]([Si](C)(C)C)C1, C12H24OSSi

Frequencies (harmonic, cm-1): 35, 46, 78, 85, 119, 138, 142, 156, 165, 170, 176, 197, 200, 219, 242, 245, 256, 272, 288, 317, 355, 383, 392, 431, 436, 454, 540, 621, 646, 677, 696, 698, 708, 735, 758, 764, 802, 845, 849, 863, 865, 870, 883, 907, 924, 963, 985, 1028, 1065, 1073, 1096, 1109, 1127, 1137, 1157, 1171, 1184, 1199, 1235, 1240, 1272, 1288, 1288, 1295, 1299, 1306, 1315, 1332, 1348, 1364, 1372, 1380, 1384, 1406, 1412, 1419, 1458, 1460, 1460, 1471, 1471, 1478, 1485, 1494, 1497, 1504, 1507, 2990, 2997, 3005, 3014, 3025, 3025, 3025, 3026, 3028, 3040, 3042, 3063, 3069, 3074, 3082, 3099, 3105, 3107, 3107, 3108, 3108, 3110, 3111, 3838
Zero-point energy: 893 kJ/mol
Entropy at 298.15 K (vibrations below 60 cm^-1 counted as 60): 579.8 J/(mol K)
Rotational constants (GHz): 0.710, 0.296, 0.231

## N#CC/C=C/C(=O)CCN, C7H10N2O

Frequencies (harmonic, cm-1): 42, 44, 84, 137, 144, 179, 206, 267, 305, 329, 356, 382, 460, 542, 614, 698, 773, 865, 874, 889, 910, 967, 969, 1015, 1028, 1064, 1105, 1124, 1204, 1228, 1242, 1291, 1335, 1355, 1369, 1407, 1432, 1445, 1466, 1508, 1657, 1692, 1757, 2304, 3007, 3027, 3052, 3072, 3088, 3089, 3174, 3177, 3512, 3597
Zero-point energy: 430 kJ/mol
Entropy at 298.15 K (vibrations below 60 cm^-1 counted as 60): 435.0 J/(mol K)
Rotational constants (GHz): 3.411, 0.523, 0.473